## Electron affinities of radicals, computed (gas phase, 298.15 K, machine-learned potential, ±0.02 eV)

{"radical": "CC(=O)OC(C)(C)CC[NH]", "anion": "CC(=O)OC(C)(C)CC[NH-]", "electron_affinity_ev": 1.029}
{"radical": "[CH2]C(=O)NCC(C)(C)c1ccccc1", "anion": "[CH2-]C(=O)NCC(C)(C)c1ccccc1", "electron_affinity_ev": 1.665}
{"radical": "[CH2]C(=O)NCC(C)(C)S", "anion": "[CH2-]C(=O)NCC(C)(C)S", "electron_affinity_ev": 1.690}
{"radical": "[CH2]C(=O)OC(C)(C)CC(C)C", "anion": "[CH2-]C(=O)OC(C)(C)CC(C)C", "electron_affinity_ev": 1.814}
{"radical": "[CH2]C(=O)OC(C)(C)CC(C)(C)C", "anion": "[CH2-]C(=O)OC(C)(C)CC(C)(C)C", "electron_affinity_ev": 1.834}
{"radical": "[CH2]C(=O)OC(C)(C)CCN", "anion": "[CH2-]C(=O)OC(C)(C)CCN", "electron_affinity_ev": 1.875}
{"radical": "[CH2]C(=O)OC(C)(C)CF", "anion": "[CH2-]C(=O)OC(C)(C)CF", "electron_affinity_ev": 1.934}
{"radical": "[CH2]C(=O)NCC(C)(C)S(C)(=O)=O", "anion": "[CH2-]C(=O)NCC(C)(C)S(C)(=O)=O", "electron_affinity_ev": 1.950}
{"radical": "[CH2]C(=O)OC(C)(C)CCl", "anion": "[CH2-]C(=O)OC(C)(C)CCl", "electron_affinity_ev": 2.039}
{"radical": "[CH2]C(=O)OC(C)(C)CBr", "anion": "[CH2-]C(=O)OC(C)(C)CBr", "electron_affinity_ev": 2.060}
{"radical": "[CH2]C(=O)OC(C)(C)CC=O", "anion": "[CH2-]C(=O)OC(C)(C)CC=O", "electron_affinity_ev": 2.092}
{"radical": "CC(=O)OC(C)(C)CC[O]", "anion": "CC(=O)OC(C)(C)CC[O-]", "electron_affinity_ev": 2.159}
{"radical": "CC(=O)OC(C)(C)[CH]C=O", "anion": "CC(=O)OC(C)(C)[CH-]C=O", "electron_affinity_ev": 2.160}
{"radical": "[CH2]C(=O)OC(C)(C)CCO", "anion": "[CH2-]C(=O)OC(C)(C)CCO", "electron_affinity_ev": 2.211}
{"radical": "[CH2]C(=O)OC(C)(C)CC#N", "anion": "[CH2-]C(=O)OC(C)(C)CC#N", "electron_affinity_ev": 2.223}
{"radical": "CC(=O)NCC(C)(C)[S]", "anion": "CC(=O)NCC(C)(C)[S-]", "electron_affinity_ev": 2.668}
{"radical": "[CH2]S(=O)(=O)C(C)(C)CNC(C)=O", "anion": "[CH2-]S(=O)(=O)C(C)(C)CNC(C)=O", "electron_affinity_ev": 2.687}
{"radical": "CC(=O)[N]CC(C)(C)c1ccccc1", "anion": "CC(=O)[N-]CC(C)(C)c1ccccc1", "electron_affinity_ev": 2.761}
{"radical": "CC(=O)[N]CC(C)(C)S", "anion": "CC(=O)[N-]CC(C)(C)S", "electron_affinity_ev": 2.948}
{"radical": "CC(=O)[N]CC(C)(C)S(C)(=O)=O", "anion": "CC(=O)[N-]CC(C)(C)S(C)(=O)=O", "electron_affinity_ev": 3.227}